## Vibrations, calculated (gas phase, harmonic)

### O=C(Oc1ccn[nH]1)N1C[C@H]2CCC[C@H]21, C10H13N3O2

Harmonic vibrations (cm^-1): 27, 39, 72, 84, 97, 162, 209, 239, 313, 327, 359, 373, 400, 541, 590, 607, 632, 666, 712, 742, 765, 774, 800, 826, 858, 862, 888, 890, 903, 928, 944, 975, 984, 1026, 1045, 1050, 1072, 1103, 1110, 1143, 1159, 1167, 1174, 1210, 1243, 1255, 1271, 1284, 1293, 1313, 1320, 1337, 1345, 1365, 1370, 1378, 1428, 1460, 1482, 1494, 1508, 1524, 1531, 1616, 1785, 3045, 3047, 3053, 3056, 3098, 3100, 3107, 3112, 3119, 3132, 3255, 3285, 3669
Zero-point energy: 607 kJ/mol
Entropy at 298.15 K (vibrations below 60 cm^-1 counted as 60): 470.0 J/(mol K)
Rotational constants (GHz): 1.793, 0.308, 0.277

### O=C(Oc1ccn[nH]1)N1C[C@H]2CCC[C@@H]21, C10H13N3O2

Harmonic vibrations (cm^-1): 35, 42, 67, 94, 109, 148, 204, 271, 312, 318, 337, 371, 407, 495, 567, 586, 631, 665, 710, 723, 745, 774, 779, 791, 843, 862, 886, 890, 911, 928, 954, 990, 1009, 1022, 1047, 1061, 1078, 1105, 1120, 1148, 1162, 1172, 1203, 1219, 1244, 1253, 1263, 1271, 1286, 1294, 1302, 1323, 1342, 1376, 1383, 1428, 1433, 1450, 1491, 1509, 1516, 1521, 1530, 1616, 1788, 2983, 3040, 3056, 3067, 3074, 3080, 3114, 3128, 3140, 3155, 3256, 3286, 3672
Zero-point energy: 607 kJ/mol
Entropy at 298.15 K (vibrations below 60 cm^-1 counted as 60): 470.9 J/(mol K)
Rotational constants (GHz): 1.628, 0.305, 0.263

### CS(=O)(=O)CC(=O)CS, C4H8O3S2

Harmonic vibrations (cm^-1): 46, 57, 99, 139, 166, 194, 254, 272, 288, 356, 411, 455, 497, 509, 642, 699, 745, 808, 812, 836, 922, 978, 988, 1027, 1092, 1176, 1188, 1225, 1247, 1303, 1359, 1381, 1448, 1460, 1465, 1470, 1764, 2702, 3065, 3085, 3086, 3158, 3162, 3172, 3182
Zero-point energy: 325 kJ/mol
Entropy at 298.15 K (vibrations below 60 cm^-1 counted as 60): 429.2 J/(mol K)
Rotational constants (GHz): 2.313, 0.674, 0.608